**Conformers (calculated, isolated molecules, atoms numbered as in the SMILES, hydrogens last, ±0.4 kJ/mol)**

**O=C(CC1CCC1)C(=O)CC(F)(F)F**

conformer  shape                                                                                            energy above the lowest (kJ/mol)
1          O1-C2-C3-C4 -106°; C2-C3-C4-C5 66°; O1-C2-C8-O9 -160°; C2-C8-C10-C11 90°; C8-C10-C11-F12 -56°    0.0
2          O1-C2-C3-C4 2°; C2-C3-C4-C5 175°; O1-C2-C8-O9 179°; C2-C8-C10-C11 179°; C8-C10-C11-F12 -180°     0.3
3          O1-C2-C3-C4 -3°; C2-C3-C4-C5 -71°; O1-C2-C8-O9 161°; C2-C8-C10-C11 -89°; C8-C10-C11-F12 175°     1.1
4          O1-C2-C3-C4 -101°; C2-C3-C4-C5 171°; O1-C2-C8-O9 -177°; C2-C8-C10-C11 177°; C8-C10-C11-F12 62°   1.1
5          O1-C2-C3-C4 -85°; C2-C3-C4-C5 -70°; O1-C2-C8-O9 -178°; C2-C8-C10-C11 179°; C8-C10-C11-F12 -180°  1.6

**C=C/C=C(\C(=O)S(C)(=O)=O)c1ccc(F)cc1**

conformer  shape                                                                       energy above the lowest (kJ/mol)
1          C1-C2-C3-C4 -179°; C3-C4-C5-O6 -35°; C4-C5-S7-C8 -156°; C3-C4-C11-C12 -45°  0.0
2          C1-C2-C3-C4 -177°; C3-C4-C5-O6 98°; C4-C5-S7-C8 -166°; C3-C4-C11-C12 38°    4.6
3          C1-C2-C3-C4 179°; C3-C4-C5-O6 -112°; C4-C5-S7-C8 170°; C3-C4-C11-C12 40°    5.0
4          C1-C2-C3-C4 -178°; C3-C4-C5-O6 84°; C4-C5-S7-C8 -28°; C3-C4-C11-C12 28°     14.4

**CC(=O)NC/C(O)=C/[N+](=O)[O-]**

conformer  shape                                                                                                                        energy above the lowest (kJ/mol)
1          C1-C2-N4-C5 -172°; C2-N4-C5-C6 85°; N4-C5-C6-O7 70°; C5-C6-O7-H18 -178°; C6-C8-N9-O10 -1°; hydrogen bond O7-H···O10 1.70 Å   0.0
2          C1-C2-N4-C5 -178°; C2-N4-C5-C6 87°; N4-C5-C6-O7 74°; C5-C6-O7-H18 -178°; C6-C8-N9-O10 180°; hydrogen bond O7-H···O11 1.70 Å  0.2
3          C1-C2-N4-C5 5°; C2-N4-C5-C6 85°; N4-C5-C6-O7 -179°; C5-C6-O7-H18 -180°; C6-C8-N9-O10 -180°; hydrogen bond O7-H···O11 1.69 Å  11.6
4          C1-C2-N4-C5 -14°; C2-N4-C5-C6 -83°; N4-C5-C6-O7 -58°; C5-C6-O7-H18 179°; C6-C8-N9-O10 1°; hydrogen bond O7-H···O10 1.72 Å    16.7

19
CC(=O)NC/C(O)=C/[N+](=O)[O-] conformer 1, 0.0 kJ/mol
C 0.934 1.468 -2.572
C 0.793 1.307 -1.081
O 0.217 2.120 -0.383
N 1.359 0.179 -0.553
C 1.136 -0.151 0.836
C -0.143 -0.911 1.016
O -0.097 -2.142 0.520
C -1.217 -0.341 1.602
N -2.446 -1.040 1.757
O -2.531 -2.207 1.323
O -3.367 -0.467 2.310
H -0.025 1.240 -3.034
H 1.696 0.819 -2.998
H 1.173 2.505 -2.787
H 1.679 -0.542 -1.174
H 1.960 -0.765 1.195
H 1.102 0.777 1.399
H -0.992 -2.524 0.663
H -1.231 0.672 1.958

19
CC(=O)NC/C(O)=C/[N+](=O)[O-] conformer 2, 0.2 kJ/mol
C -1.497 2.219 1.624
C -0.552 1.674 0.586
O 0.624 1.983 0.539
N -1.113 0.841 -0.341
C -0.284 0.224 -1.351
C 0.299 -1.068 -0.862
O -0.581 -2.061 -0.815
C 1.593 -1.147 -0.486
N 2.156 -2.355 0.012
O 3.331 -2.355 0.329
O 1.425 -3.363 0.103
H -1.816 3.213 1.315
H -0.963 2.312 2.564
H -2.379 1.597 1.760
H -2.042 0.491 -0.191
H 0.511 0.920 -1.599
H -0.884 0.022 -2.236
H -0.095 -2.834 -0.450
H 2.267 -0.312 -0.500

19
CC(=O)NC/C(O)=C/[N+](=O)[O-] conformer 3, 11.6 kJ/mol
C -2.146 0.634 0.862
C -1.672 -0.775 1.116
O -1.935 -1.385 2.132
N -0.922 -1.359 0.127
C -0.456 -0.730 -1.074
C 0.838 0.029 -0.949
O 1.197 0.592 -2.091
C 1.523 0.103 0.213
N 2.745 0.823 0.312
O 3.312 0.845 1.389
O 3.186 1.402 -0.702
H -2.672 0.971 1.748
H -2.822 0.666 0.009
H -1.310 1.302 0.658
H -0.605 -2.289 0.345
H -1.202 -0.036 -1.460
H -0.315 -1.483 -1.849
H 2.047 1.056 -1.908
H 1.209 -0.365 1.126

19
CC(=O)NC/C(O)=C/[N+](=O)[O-] conformer 4, 16.7 kJ/mol
C -2.076 -0.711 -0.940
C -1.020 -0.438 -1.982
O -1.286 0.005 -3.080
N 0.276 -0.745 -1.648
C 0.757 -1.036 -0.320
C 1.061 0.203 0.475
O 1.957 0.988 -0.100
C 0.451 0.442 1.657
N 0.733 1.601 2.433
O 1.558 2.425 1.994
O 0.151 1.734 3.494
H -3.042 -0.487 -1.378
H -1.925 -0.083 -0.062
H -2.056 -1.753 -0.621
H 0.950 -0.433 -2.328
H 0.037 -1.648 0.215
H 1.680 -1.610 -0.405
H 2.068 1.762 0.495
H -0.275 -0.215 2.100

**CC(=O)NC/C(O)=C\[N+](=O)[O-]**

conformer  shape                                                                                                                         energy above the lowest (kJ/mol)
1          C1-C2-N4-C5 176°; C2-N4-C5-C6 74°; N4-C5-C6-O7 -79°; C5-C6-O7-H18 18°; C6-C8-N9-O10 -19°; hydrogen bond O7-H···O3 1.78 Å      0.0
2          C1-C2-N4-C5 -179°; C2-N4-C5-C6 -72°; N4-C5-C6-O7 82°; C5-C6-O7-H18 -21°; C6-C8-N9-O10 16°; hydrogen bond O7-H···O3 1.79 Å     0.0
3          C1-C2-N4-C5 -164°; C2-N4-C5-C6 -100°; N4-C5-C6-O7 1°; C5-C6-O7-H18 1°; C6-C8-N9-O10 2°                                        23.0
4          C1-C2-N4-C5 176°; C2-N4-C5-C6 -88°; N4-C5-C6-O7 113°; C5-C6-O7-H18 180°; C6-C8-N9-O10 -177°; hydrogen bond N4-H···O11 2.21 Å  27.8

19
CC(=O)NC/C(O)=C\[N+](=O)[O-] conformer 1, 0.0 kJ/mol
C 0.683 1.921 -2.339
C 0.969 1.039 -1.157
O 1.891 1.277 -0.377
N 0.186 -0.048 -1.005
C 0.448 -1.004 0.055
C 0.051 -0.477 1.408
O 0.919 0.370 1.973
C -1.048 -0.803 2.112
N -2.079 -1.668 1.624
O -2.182 -1.885 0.414
O -2.842 -2.127 2.464
H 0.726 2.958 -2.021
H -0.283 1.712 -2.792
H 1.463 1.762 -3.081
H -0.636 -0.167 -1.569
H -0.077 -1.920 -0.174
H 1.521 -1.192 0.084
H 1.513 0.703 1.268
H -1.223 -0.452 3.113

19
CC(=O)NC/C(O)=C\[N+](=O)[O-] conformer 2, 0.0 kJ/mol
C 1.388 0.109 -2.730
C 0.646 0.678 -1.556
O 0.885 1.805 -1.121
N -0.299 -0.102 -0.993
C -1.076 0.380 0.132
C -0.262 0.446 1.398
O 0.496 1.539 1.539
C -0.253 -0.449 2.402
N -0.977 -1.683 2.377
O -1.407 -2.125 1.309
O -1.097 -2.260 3.450
H 1.364 0.836 -3.537
H 2.427 -0.037 -2.444
H 0.972 -0.834 -3.075
H -0.398 -1.063 -1.269
H -1.936 -0.263 0.256
H -1.405 1.395 -0.092
H 0.627 1.923 0.646
H 0.304 -0.297 3.309

19
CC(=O)NC/C(O)=C\[N+](=O)[O-] conformer 3, 23.0 kJ/mol
C 0.841 -3.000 -1.176
C 0.023 -1.827 -0.706
O -1.176 -1.745 -0.850
N 0.742 -0.818 -0.090
C 0.043 0.182 0.700
C -0.145 1.467 -0.083
O 0.324 1.467 -1.336
C -0.728 2.599 0.346
N -1.264 2.745 1.658
O -1.169 1.811 2.456
O -1.797 3.817 1.916
H 1.853 -2.712 -1.453
H 0.342 -3.461 -2.021
H 0.899 -3.731 -0.369
H 1.688 -1.034 0.174
H -0.932 -0.204 0.985
H 0.596 0.386 1.611
H 0.698 0.587 -1.491
H -0.839 3.471 -0.273

19
CC(=O)NC/C(O)=C\[N+](=O)[O-] conformer 4, 27.8 kJ/mol
C 2.599 1.266 -0.806
C 1.611 0.147 -1.019
O 1.385 -0.324 -2.118
N 0.987 -0.298 0.108
C -0.045 -1.300 0.039
C -1.424 -0.728 -0.179
O -1.917 -1.073 -1.379
C -2.151 0.032 0.662
N -1.725 0.413 1.972
O -2.530 1.057 2.633
O -0.607 0.089 2.376
H 3.503 1.040 -1.365
H 2.844 1.423 0.242
H 2.174 2.182 -1.213
H 1.097 0.193 0.977
H 0.167 -1.942 -0.812
H -0.039 -1.883 0.956
H -2.797 -0.703 -1.502
H -3.133 0.408 0.428

**CC(=O)[C@@H](N)C(=O)NCCl**

conformer  shape                                                                                                                                                        energy above the lowest (kJ/mol)
1          C1-C2-C4-N5 171°; C2-C4-N5-H15 -121°; C2-C4-C6-O7 68°; C4-C6-N8-C9 -174°; C6-N8-C9-Cl10 90°; hydrogen bond N5-H···O3 2.08 Å; hydrogen bond N8-H···N5 2.10 Å  0.0
2          C1-C2-C4-N5 176°; C2-C4-N5-H15 -7°; C2-C4-C6-O7 70°; C4-C6-N8-C9 -174°; C6-N8-C9-Cl10 92°; hydrogen bond N5-H···O3 2.07 Å; hydrogen bond N8-H···N5 2.11 Å    0.1
3          C1-C2-C4-N5 -174°; C2-C4-N5-H15 -15°; C2-C4-C6-O7 72°; C4-C6-N8-C9 171°; C6-N8-C9-Cl10 -89°; hydrogen bond N5-H···O3 2.07 Å; hydrogen bond N8-H···N5 2.14 Å  0.6
4          C1-C2-C4-N5 175°; C2-C4-N5-H15 -127°; C2-C4-C6-O7 67°; C4-C6-N8-C9 172°; C6-N8-C9-Cl10 -91°; hydrogen bond N5-H···O3 2.07 Å; hydrogen bond N8-H···N5 2.11 Å  1.2

19
CC(=O)[C@@H](N)C(=O)NCCl conformer 1, 0.0 kJ/mol
C 0.574 2.449 -0.963
C 0.144 1.790 0.311
O -0.583 2.326 1.117
C 0.686 0.383 0.614
N 0.338 -0.018 1.963
C 0.145 -0.595 -0.443
O 0.489 -0.542 -1.608
N -0.761 -1.477 0.047
C -1.269 -2.522 -0.760
Cl -0.275 -4.025 -0.651
H 0.473 1.764 -1.801
H -0.001 3.357 -1.114
H 1.634 2.698 -0.882
H 1.764 0.407 0.443
H 1.159 -0.221 2.512
H -0.168 0.744 2.403
H -0.835 -1.499 1.054
H -2.266 -2.803 -0.444
H -1.247 -2.216 -1.798

19
CC(=O)[C@@H](N)C(=O)NCCl conformer 2, 0.1 kJ/mol
C -0.164 1.513 -2.187
C 0.446 0.211 -1.768
O 1.484 -0.206 -2.231
C -0.305 -0.643 -0.731
N 0.386 -1.898 -0.517
C -0.472 0.163 0.566
O -1.215 1.123 0.637
N 0.308 -0.279 1.585
C 0.191 0.268 2.884
Cl -0.966 -0.655 3.918
H -1.135 1.325 -2.644
H -0.350 2.143 -1.320
H 0.493 2.004 -2.898
H -1.323 -0.769 -1.107
H 1.146 -1.965 -1.185
H -0.230 -2.685 -0.644
H 0.765 -1.164 1.422
H -0.199 1.276 2.814
H 1.140 0.238 3.405

19
CC(=O)[C@@H](N)C(=O)NCCl conformer 3, 0.6 kJ/mol
C -1.353 2.001 -0.655
C -0.291 1.713 0.362
O -0.288 2.216 1.463
C 0.855 0.757 -0.022
N 1.687 0.505 1.136
C 0.268 -0.524 -0.618
O -0.245 -0.544 -1.720
N 0.365 -1.605 0.197
C -0.297 -2.814 -0.113
Cl -1.970 -2.874 0.566
H -0.913 2.200 -1.630
H -1.985 1.122 -0.778
H -1.948 2.842 -0.314
H 1.380 1.243 -0.850
H 1.467 1.195 1.846
H 2.668 0.569 0.910
H 0.783 -1.437 1.100
H 0.225 -3.664 0.309
H -0.404 -2.900 -1.188

19
CC(=O)[C@@H](N)C(=O)NCCl conformer 4, 1.2 kJ/mol
C -2.399 0.518 0.895
C -1.732 -0.018 -0.334
O -2.138 0.205 -1.452
C -0.503 -0.932 -0.159
N -0.077 -1.445 -1.446
C 0.608 -0.147 0.555
O 0.503 0.212 1.712
N 1.694 0.093 -0.220
C 2.734 0.942 0.223
Cl 2.470 2.662 -0.260
H -1.670 0.983 1.554
H -3.178 1.215 0.604
H -2.836 -0.314 1.448
H -0.793 -1.715 0.546
H -0.004 -2.450 -1.439
H -0.759 -1.168 -2.143
H 1.630 -0.228 -1.175
H 2.769 0.933 1.305
H 3.682 0.654 -0.213

**C(=C/Oc1ccccc1)/OCC1CCC1**

conformer  shape                                                                                              energy above the lowest (kJ/mol)
1          C1-C2-O3-C4 48°; C2-O3-C4-C5 34°; C2-C1-O10-C11 169°; C1-O10-C11-C12 175°; O10-C11-C12-C13 -54°    0.0
2          C1-C2-O3-C4 126°; C2-O3-C4-C5 168°; C2-C1-O10-C11 -15°; C1-O10-C11-C12 -167°; O10-C11-C12-C13 70°  0.0
3          C1-C2-O3-C4 132°; C2-O3-C4-C5 -16°; C2-C1-O10-C11 -13°; C1-O10-C11-C12 -172°; O10-C11-C12-C13 53°  0.1
4          C1-C2-O3-C4 135°; C2-O3-C4-C5 163°; C2-C1-O10-C11 -13°; C1-O10-C11-C12 -70°; O10-C11-C12-C13 -67°  0.7
5          C1-C2-O3-C4 -55°; C2-O3-C4-C5 152°; C2-C1-O10-C11 141°; C1-O10-C11-C12 178°; O10-C11-C12-C13 64°   2.0